Torsional profiles (calculated, gas phase, the rest relaxed at each angle, atoms numbered as in the SMILES, hydrogens last, from a machine-learned potential, ±0.1 kcal/mol):

**CP(C)[C@@H]1CC(=O)OC1=O**

C1-P2-C4-C5 angle (degrees),relative energy (kcal/mol)
0,5.5
30,3.5
60,0.3
90,0.8
120,3.5
150,3.3
180,1.4
210,2.8
240,6.3
270,5.4
300,2.8
330,3.9

**O=C(CCl)C1CC1**

O1-C2-C3-Cl4 angle (degrees),relative energy (kcal/mol)
0,0.8
30,1.8
60,2.8
90,1.4
120,0.1
150,0.2
180,0.6
210,0.2
240,0.1
270,1.4
300,2.8
330,1.8

**C#Cc1cc([N+](=O)[O-])on1**

C4-C5-N6-O7 angle (degrees),relative energy (kcal/mol)
0,0.0
30,1.0
60,3.4
90,4.9
120,3.3
150,0.9
180,0.0
210,0.9
240,3.3
270,4.9
300,3.4
330,1.0

**C#CC[C@@H]1NC(=O)NC1=O**

C2-C3-C4-N5 angle (degrees),relative energy (kcal/mol)
0,4.0
30,1.7
60,0.7
90,4.2
120,7.4
150,5.8
180,3.2
210,3.7
240,4.1
270,1.4
300,0.0
330,2.2